**Calculated bond dissociation enthalpies (gas phase, 298.15 K, some bonds left out, machine-learned potential, ±0.5 kcal/mol)**

CSC1CCCC(S)N1:

bond: radicals formed | bond dissociation enthalpy (kcal/mol)
C-S: C[S] + SC1CCC[CH]N1 | 66.3
C-S: CSC1CCC[CH]N1 + [SH] | 68.3
C-S: [CH3] + [S]C1CCCC(S)N1 | 72.5
S-H: CSC1CCCC([S])N1 + [H] | 86.3
C-H: CSC1CCC[C](S)N1 + [H] | 87.8
C-H: CS[C]1CCCC(S)N1 + [H] | 88.6
C-H: [CH2]SC1CCCC(S)N1 + [H] | 94.2
N-H: CSC1CCCC(S)[N]1 + [H] | 97.2
C-H: CSC1C[CH]CC(S)N1 + [H] | 98.3
C-H: CSC1CC[CH]C(S)N1 + [H] | 98.4
C-H: CSC1[CH]CCC(S)N1 + [H] | 99.0

ClC1CCCCN1:

C-Cl: [Cl] + [CH]1CCCCN1 | 83.7
C-H: ClC1CCC[CH]N1 + [H] | 93.7
C-H: Cl[C]1CCCCN1 + [H] | 95.0
C-H: ClC1C[CH]CCN1 + [H] | 99.8
N-H: ClC1CCCC[N]1 + [H] | 100.1
C-H: ClC1CC[CH]CN1 + [H] | 100.3

FC1CCCC(F)N1:

C-H: F[C]1CCCC(F)N1 + [H] | 99.1
C-H: FC1C[CH]CC(F)N1 + [H] | 100.5
C-H: FC1[CH]CCC(F)N1 + [H] | 100.9
N-H: FC1CCCC(F)[N]1 + [H] | 101.7
C-F: [F] + FC1CCC[CH]N1 | 114.0

FC1CCCC(S)N1:

C-S: FC1CCC[CH]N1 + [SH] | 70.4
S-H: FC1CCCC([S])N1 + [H] | 88.3
C-H: FC1CCC[C](S)N1 + [H] | 90.2
C-H: F[C]1CCCC(S)N1 + [H] | 98.0
C-H: FC1CC[CH]C(S)N1 + [H] | 99.0
C-H: FC1C[CH]CC(S)N1 + [H] | 99.6
N-H: FC1CCCC(S)[N]1 + [H] | 100.5
C-H: FC1[CH]CCC(S)N1 + [H] | 100.8
C-F: [F] + SC1CCC[CH]N1 | 114.6

N#CC1CCCC(F)N1:

C-H: N#C[C]1CCCC(F)N1 + [H] | 79.3
C-H: N#CC1CCC[C](F)N1 + [H] | 93.5
N-H: N#CC1CCCC(F)[N]1 + [H] | 96.4
C-H: N#CC1CC[CH]C(F)N1 + [H] | 96.5
C-H: N#CC1[CH]CCC(F)N1 + [H] | 97.1
C-H: N#CC1C[CH]CC(F)N1 + [H] | 98.2
C-C: [C]#N + FC1CCC[CH]N1 | 107.9
C-F: N#CC1CCC[CH]N1 + [F] | 109.6

N#CC1CCCC(S)N1:

C-S: N#CC1CCC[CH]N1 + [SH] | 67.9
C-H: N#C[C]1CCCC(S)N1 + [H] | 81.7
S-H: N#CC1CCCC([S])N1 + [H] | 86.3
C-H: N#CC1CCC[C](S)N1 + [H] | 88.1
N-H: N#CC1CCCC(S)[N]1 + [H] | 96.4
C-H: N#CC1CC[CH]C(S)N1 + [H] | 98.0
C-H: N#CC1C[CH]CC(S)N1 + [H] | 99.4
C-H: N#CC1[CH]CCC(S)N1 + [H] | 100.7
C-C: [C]#N + SC1CCC[CH]N1 | 110.4

N#CC1CCCCN1:

C-H: N#C[C]1CCCCN1 + [H] | 83.2
C-H: N#CC1CCC[CH]N1 + [H] | 93.6
N-H: N#CC1CCCC[N]1 + [H] | 97.7
C-H: N#CC1C[CH]CCN1 + [H] | 99.7
C-H: N#CC1CC[CH]CN1 + [H] | 100.6
C-H: N#CC1[CH]CCCN1 + [H] | 101.5
C-C: [C]#N + [CH]1CCCCN1 | 113.1

NC(=O)C1CCCCN1:

C-C: N[C]=O + [CH]1CCCCN1 | 81.8
C-H: NC(=O)C1CCC[CH]N1 + [H] | 92.9
N-H: NC(=O)C1CCCC[N]1 + [H] | 93.6
C-H: NC(=O)C1C[CH]CCN1 + [H] | 99.2
C-N: [NH2] + O=[C]C1CCCCN1 | 99.6
C-H: NC(=O)C1CC[CH]CN1 + [H] | 99.9
C-H: NC(=O)C1[CH]CCCN1 + [H] | 100.2
N-H: [NH]C(=O)C1CCCCN1 + [H] | 114.6